**Bridge cut from silver chloride, Ag20Cl20, calculated**

Root-mean-square spreads of the atoms along three axes (Å): as cut 6.9 × 3.2 × 1.2, relaxed 3.4 × 2.5 × 1.9

Energy released: 13.8 eV, ±2%


**Pyramid cut from germanium, Ge9H14, heated, 1.5 ps at each temperature**

temperature (K)	bonds left from before heating	pieces	outcome
300	100%	1	holds its shape
700	100%	1	holds its shape
1100	100%	1	holds its shape
1600	100%	1	holds its shape
2200	100%	1	bends but holds


**Skateboard cut from table salt, Na23Cl23**

Root-mean-square spreads of the atoms along three axes (Å): as cut 4.7 × 4.2 × 1.9, relaxed 3.5 × 2.9 × 2.2

Energy released: 20.0 eV, ±2%